## Bond dissociation enthalpies (computed, gas phase, 298.15 K, ±0.02 eV)

### C=CCOCC=CF

{"bond": "C-C", "radicals_formed": "[CH]=C + [CH2]OCC=CF", "bond_dissociation_enthalpy_ev": 4.219}
{"bond": "C-O", "radicals_formed": "[CH2]C=C + [O]CC=CF", "bond_dissociation_enthalpy_ev": 3.089}
{"bond": "C-O", "radicals_formed": "C=CC[O] + [CH2]C=CF", "bond_dissociation_enthalpy_ev": 3.064}
{"bond": "C-C", "radicals_formed": "[CH2]OCC=C + [CH]=CF", "bond_dissociation_enthalpy_ev": 4.374}
{"bond": "C-F", "radicals_formed": "[CH]=CCOCC=C + [F]", "bond_dissociation_enthalpy_ev": 5.385}
{"bond": "C-H", "radicals_formed": "[CH]=CCOCC=CF + [H]", "bond_dissociation_enthalpy_ev": 4.820}
{"bond": "C-H", "radicals_formed": "C=[C]COCC=CF + [H]", "bond_dissociation_enthalpy_ev": 4.733}
{"bond": "C-H", "radicals_formed": "C=C[CH]OCC=CF + [H]", "bond_dissociation_enthalpy_ev": 3.508}
{"bond": "C-H", "radicals_formed": "C=CCO[CH]C=CF + [H]", "bond_dissociation_enthalpy_ev": 3.549}
{"bond": "C-H", "radicals_formed": "C=CCOC[C]=CF + [H]", "bond_dissociation_enthalpy_ev": 4.881}
{"bond": "C-H", "radicals_formed": "C=CCOCC=[C]F + [H]", "bond_dissociation_enthalpy_ev": 4.900}

### C=CCOCC=CNC(C)=O

{"bond": "C-C", "radicals_formed": "[CH]=C + [CH2]OCC=CNC(C)=O", "bond_dissociation_enthalpy_ev": 4.277}
{"bond": "C-O", "radicals_formed": "[CH2]C=C + CC(=O)NC=CC[O]", "bond_dissociation_enthalpy_ev": 3.063}
{"bond": "C-O", "radicals_formed": "C=CC[O] + [CH2]C=CNC(C)=O", "bond_dissociation_enthalpy_ev": 3.102}
{"bond": "C-C", "radicals_formed": "[CH2]OCC=C + [CH]=CNC(C)=O", "bond_dissociation_enthalpy_ev": 4.404}
{"bond": "C-N", "radicals_formed": "[CH]=CCOCC=C + CC([NH])=O", "bond_dissociation_enthalpy_ev": 4.914}
{"bond": "C-N", "radicals_formed": "C=CCOCC=C[NH] + C[C]=O", "bond_dissociation_enthalpy_ev": 3.707}
{"bond": "C-C", "radicals_formed": "C=CCOCC=CN[C]=O + [CH3]", "bond_dissociation_enthalpy_ev": 3.894}
{"bond": "C-H", "radicals_formed": "[CH]=CCOCC=CNC(C)=O + [H]", "bond_dissociation_enthalpy_ev": 4.850}
{"bond": "C-H", "radicals_formed": "C=[C]COCC=CNC(C)=O + [H]", "bond_dissociation_enthalpy_ev": 4.756}
{"bond": "C-H", "radicals_formed": "C=C[CH]OCC=CNC(C)=O + [H]", "bond_dissociation_enthalpy_ev": 3.659}
{"bond": "C-H", "radicals_formed": "C=CCO[CH]C=CNC(C)=O + [H]", "bond_dissociation_enthalpy_ev": 3.590}
{"bond": "C-H", "radicals_formed": "C=CCOC[C]=CNC(C)=O + [H]", "bond_dissociation_enthalpy_ev": 4.864}
{"bond": "C-H", "radicals_formed": "C=CCOCC=[C]NC(C)=O + [H]", "bond_dissociation_enthalpy_ev": 4.948}
{"bond": "N-H", "radicals_formed": "C=CCOCC=C[N]C(C)=O + [H]", "bond_dissociation_enthalpy_ev": 4.209}
{"bond": "C-H", "radicals_formed": "[CH2]C(=O)NC=CCOCC=C + [H]", "bond_dissociation_enthalpy_ev": 4.381}

### C=CCOCC=CO

{"bond": "C-C", "radicals_formed": "[CH]=C + [CH2]OCC=CO", "bond_dissociation_enthalpy_ev": 4.251}
{"bond": "C-O", "radicals_formed": "[CH2]C=C + [O]CC=CO", "bond_dissociation_enthalpy_ev": 3.016}
{"bond": "C-O", "radicals_formed": "C=CC[O] + [CH2]C=CO", "bond_dissociation_enthalpy_ev": 3.135}
{"bond": "C-C", "radicals_formed": "[CH2]OCC=C + [CH]=CO", "bond_dissociation_enthalpy_ev": 4.401}
{"bond": "C-O", "radicals_formed": "[CH]=CCOCC=C + [OH]", "bond_dissociation_enthalpy_ev": 4.876}
{"bond": "C-H", "radicals_formed": "[CH]=CCOCC=CO + [H]", "bond_dissociation_enthalpy_ev": 4.869}
{"bond": "C-H", "radicals_formed": "C=[C]COCC=CO + [H]", "bond_dissociation_enthalpy_ev": 4.741}
{"bond": "C-H", "radicals_formed": "C=C[CH]OCC=CO + [H]", "bond_dissociation_enthalpy_ev": 3.536}
{"bond": "C-H", "radicals_formed": "C=CCO[CH]C=CO + [H]", "bond_dissociation_enthalpy_ev": 3.515}
{"bond": "C-H", "radicals_formed": "C=CCOC[C]=CO + [H]", "bond_dissociation_enthalpy_ev": 4.905}
{"bond": "C-H", "radicals_formed": "C=CCOCC=[C]O + [H]", "bond_dissociation_enthalpy_ev": 4.813}
{"bond": "O-H", "radicals_formed": "C=CCOCC=C[O] + [H]", "bond_dissociation_enthalpy_ev": 3.771}

### C=CCOCC=COc1ccccc1

{"bond": "C-C", "radicals_formed": "[CH]=C + [CH2]OCC=COc1ccccc1", "bond_dissociation_enthalpy_ev": 4.199}
{"bond": "C-O", "radicals_formed": "[CH2]C=C + [O]CC=COc1ccccc1", "bond_dissociation_enthalpy_ev": 3.066}
{"bond": "C-O", "radicals_formed": "C=CC[O] + [CH2]C=COc1ccccc1", "bond_dissociation_enthalpy_ev": 3.019}
{"bond": "C-C", "radicals_formed": "[CH2]OCC=C + [CH]=COc1ccccc1", "bond_dissociation_enthalpy_ev": 4.353}
{"bond": "C-O", "radicals_formed": "[CH]=CCOCC=C + [O]c1ccccc1", "bond_dissociation_enthalpy_ev": 3.465}
{"bond": "C-O", "radicals_formed": "C=CCOCC=C[O] + [c]1ccccc1", "bond_dissociation_enthalpy_ev": 3.389}
{"bond": "C-H", "radicals_formed": "[CH]=CCOCC=COc1ccccc1 + [H]", "bond_dissociation_enthalpy_ev": 4.843}
{"bond": "C-H", "radicals_formed": "C=[C]COCC=COc1ccccc1 + [H]", "bond_dissociation_enthalpy_ev": 4.720}
{"bond": "C-H", "radicals_formed": "C=C[CH]OCC=COc1ccccc1 + [H]", "bond_dissociation_enthalpy_ev": 3.477}
{"bond": "C-H", "radicals_formed": "C=CCO[CH]C=COc1ccccc1 + [H]", "bond_dissociation_enthalpy_ev": 3.507}
{"bond": "C-H", "radicals_formed": "C=CCOC[C]=COc1ccccc1 + [H]", "bond_dissociation_enthalpy_ev": 4.896}
{"bond": "C-H", "radicals_formed": "C=CCOCC=[C]Oc1ccccc1 + [H]", "bond_dissociation_enthalpy_ev": 4.700}
{"bond": "C-H", "radicals_formed": "C=CCOCC=COc1[c]cccc1 + [H]", "bond_dissociation_enthalpy_ev": 4.914}
{"bond": "C-H", "radicals_formed": "C=CCOCC=COc1c[c]ccc1 + [H]", "bond_dissociation_enthalpy_ev": 4.903}
{"bond": "C-H", "radicals_formed": "C=CCOCC=COc1cc[c]cc1 + [H]", "bond_dissociation_enthalpy_ev": 4.941}